# Calculated enthalpies of homolysis (gas phase, 298.15 K, machine-learned potential, ±0.02 eV)

## CC=CC1CC1Cl

bond	radicals formed	enthalpy of homolysis (eV)
C-H	[CH2]C=CC1CC1Cl + hydrogen atom, [H]	3.751
C-Cl	CC=CC1[CH]C1 + chlorine atom, [Cl]	3.994
C-H	CC=C[C]1CC1Cl + hydrogen atom, [H]	4.106
C-C	methyl radical, [CH3] + [CH]=CC1CC1Cl	4.449
C-H	CC=CC1C[C]1Cl + hydrogen atom, [H]	4.560
C-H	CC=[C]C1CC1Cl + hydrogen atom, [H]	4.670
C-H	C[C]=CC1CC1Cl + hydrogen atom, [H]	4.690
C-H	CC=CC1[CH]C1Cl + hydrogen atom, [H]	4.711
C-C	[CH]=CC + ClC1[CH]C1	4.762

## CC=CC1CC1[N+](=O)[O-]

bond	radicals formed	enthalpy of homolysis (eV)
C-N	CC=CC1[CH]C1 + O=[N+][O-]	3.117
C-H	[CH2]C=CC1CC1[N+](=O)[O-] + hydrogen atom, [H]	3.782
C-H	CC=C[C]1CC1[N+](=O)[O-] + hydrogen atom, [H]	4.177
C-C	methyl radical, [CH3] + [CH]=CC1CC1[N+](=O)[O-]	4.471
C-H	C[C]=CC1CC1[N+](=O)[O-] + hydrogen atom, [H]	4.692
C-H	CC=[C]C1CC1[N+](=O)[O-] + hydrogen atom, [H]	4.703
C-H	CC=CC1[CH]C1[N+](=O)[O-] + hydrogen atom, [H]	4.814
C-C	[CH]=CC + O=[N+]([O-])C1[CH]C1	4.830
C-H	CC=CC1C[C]1[N+](=O)[O-] + hydrogen atom, [H]	4.840